Conformers, computed (isolated molecules, atoms numbered as in the SMILES, hydrogens last, machine-learned potential, ±0.4 kJ/mol):

O=C(O[C@H]1CS[C@H]2CCCC[C@H]2C1)c1cccnc1

conformer: shape, energy above the lowest (kJ/mol)
1: O1-C2-O3-C4 0°; C2-O3-C4-C5 156°; O1-C2-C14-C15 179°; O3 on C4 equatorial; C8 on C7 axial; C11 on C12 equatorial; S6 on C7 equatorial; C13 on C12 axial, 0.0
2: O1-C2-O3-C4 1°; C2-O3-C4-C5 -64°; O1-C2-C14-C15 0°; O3 on C4 equatorial; C8 on C7 axial; C11 on C12 equatorial; S6 on C7 equatorial; C13 on C12 axial, 6.8
3: O1-C2-O3-C4 1°; C2-O3-C4-C5 78°; O1-C2-C14-C15 -176°, 21.3
4: O1-C2-O3-C4 -2°; C2-O3-C4-C5 162°; O1-C2-C14-C15 176°, 21.3
5: O1-C2-O3-C4 -2°; C2-O3-C4-C5 156°; O1-C2-C14-C15 -2°, 21.5

O=C(O[C@H]1CS[C@H]2CCCC[C@@H]2C1)c1cccnc1

1: O1-C2-O3-C4 3°; C2-O3-C4-C5 77°; O1-C2-C14-C15 7°; O3 on C4 axial; C8 on C7 equatorial; C11 on C12 equatorial; S6 on C7 equatorial; C13 on C12 equatorial, 0.0
2: O1-C2-O3-C4 1°; C2-O3-C4-C5 76°; O1-C2-C14-C15 -176°; O3 on C4 axial; C8 on C7 equatorial; C11 on C12 equatorial; S6 on C7 equatorial; C13 on C12 equatorial, 1.2
3: O1-C2-O3-C4 0°; C2-O3-C4-C5 77°; O1-C2-C14-C15 0°, 19.3
4: O1-C2-O3-C4 0°; C2-O3-C4-C5 161°; O1-C2-C14-C15 -1°, 20.2
5: O1-C2-O3-C4 1°; C2-O3-C4-C5 162°; O1-C2-C14-C15 -179°, 21.5

O=C(O[C@H]1CS[C@@H]2CCCC[C@@H]2C1)c1cccnc1

1: O1-C2-O3-C4 -1°; C2-O3-C4-C5 81°; O1-C2-C14-C15 0°; O3 on C4 equatorial; C8 on C7 equatorial; C11 on C12 axial; S6 on C7 axial; C13 on C12 equatorial, 0.0
2: O1-C2-O3-C4 -2°; C2-O3-C4-C5 156°; O1-C2-C14-C15 178°; O3 on C4 axial; C8 on C7 axial; C11 on C12 equatorial; S6 on C7 equatorial; C13 on C12 axial, 5.7
3: O1-C2-O3-C4 1°; C2-O3-C4-C5 -62°; O1-C2-C14-C15 0°; O3 on C4 equatorial; C8 on C7 equatorial; C11 on C12 axial; S6 on C7 axial; C13 on C12 equatorial, 10.8
4: O1-C2-O3-C4 0°; C2-O3-C4-C5 157°; O1-C2-C14-C15 -4°, 20.8

O=C(O[C@H]1CSC[C@H]2NCNCC[C@@H]21)[C@H]1CCON1

1: O1-C2-O3-C4 2°; C2-O3-C4-C5 133°; O1-C2-C15-C16 -88°; O3 on C4 equatorial; N9 on C8 equatorial; C13 on C14 equatorial, 0.0
2: O1-C2-O3-C4 -2°; C2-O3-C4-C5 120°; O1-C2-C15-C16 27°; O3 on C4 equatorial; N9 on C8 equatorial; C13 on C14 equatorial, 3.3
3: O1-C2-O3-C4 -3°; C2-O3-C4-C5 -66°; O1-C2-C15-C16 30°; O3 on C4 equatorial; N9 on C8 equatorial; C13 on C14 equatorial, 13.1
4: O1-C2-O3-C4 -1°; C2-O3-C4-C5 80°; O1-C2-C15-C16 95°; O3 on C4 equatorial; N9 on C8 equatorial; C13 on C14 equatorial, 13.8
5: O1-C2-O3-C4 1°; C2-O3-C4-C5 83°; O1-C2-C15-C16 -129°; O3 on C4 equatorial; N9 on C8 equatorial; C13 on C14 equatorial, 14.8